Conformers (calculated, isolated molecules, atoms numbered as in the SMILES, hydrogens last, from a machine-learned potential, ±0.1 kcal/mol)

O=C[C@H](F)Cc1ccncc1

conformer: shape | energy above the lowest (kcal/mol)
1: O1-C2-C3-F4 178°; C2-C3-C5-C6 59°; C3-C5-C6-C7 -96° | 0.00
2: O1-C2-C3-F4 179°; C2-C3-C5-C6 -174°; C3-C5-C6-C7 -82° | 0.25
3: O1-C2-C3-F4 136°; C2-C3-C5-C6 -87°; C3-C5-C6-C7 -88° | 1.56
4: O1-C2-C3-F4 6°; C2-C3-C5-C6 -173°; C3-C5-C6-C7 97° | 2.24
5: O1-C2-C3-F4 8°; C2-C3-C5-C6 -65°; C3-C5-C6-C7 -77° | 2.52

CO[C@](O)(C#N)CC(F)F

1: C1-O2-C3-O4 58°; O2-C3-O4-H14 75°; O2-C3-C7-C8 -52°; C3-C7-C8-F9 -60° | 0.00
2: C1-O2-C3-O4 59°; O2-C3-O4-H14 83°; O2-C3-C7-C8 -171°; C3-C7-C8-F9 -167° | 1.88
3: C1-O2-C3-O4 61°; O2-C3-O4-H14 -87°; O2-C3-C7-C8 50°; C3-C7-C8-F9 -177° | 2.39
4: C1-O2-C3-O4 176°; O2-C3-O4-H14 -45°; O2-C3-C7-C8 -53°; C3-C7-C8-F9 -162° | 2.88
5: C1-O2-C3-O4 65°; O2-C3-O4-H14 54°; O2-C3-C7-C8 -175°; C3-C7-C8-F9 -74° | 3.28

O=C(CCl)O/N=C/Oc1ccccc1

1: O1-C2-C3-Cl4 -106°; O1-C2-O5-N6 -174°; C2-O5-N6-C7 -166°; N6-C7-O8-C9 -3°; C7-O8-C9-C10 -66° | 0.00
2: O1-C2-C3-Cl4 0°; O1-C2-O5-N6 -180°; C2-O5-N6-C7 -180°; N6-C7-O8-C9 0°; C7-O8-C9-C10 -91° | 0.09
3: O1-C2-C3-Cl4 107°; O1-C2-O5-N6 5°; C2-O5-N6-C7 -138°; N6-C7-O8-C9 -3°; C7-O8-C9-C10 -59° | 0.60
4: O1-C2-C3-Cl4 -107°; O1-C2-O5-N6 -3°; C2-O5-N6-C7 149°; N6-C7-O8-C9 2°; C7-O8-C9-C10 -115° | 0.69
5: O1-C2-C3-Cl4 -127°; O1-C2-O5-N6 0°; C2-O5-N6-C7 170°; N6-C7-O8-C9 0°; C7-O8-C9-C10 -89° | 0.90

CCC=C=CN(C)C

1: C1-C2-C3-C4 -1°; C4-C5-N6-C7 -7° | 0.00
2: C1-C2-C3-C4 117°; C4-C5-N6-C7 8° | 0.38
3: C1-C2-C3-C4 115°; C4-C5-N6-C7 -138° | 0.45
4: C1-C2-C3-C4 -117°; C4-C5-N6-C7 139° | 0.47

C#C/C=C/C=C/SC

1: C3-C4-C5-C6 -180°; C5-C6-S7-C8 180° | 0.00
2: C3-C4-C5-C6 -28°; C5-C6-S7-C8 151° | 2.80

C#C/C=C/C=C\SC

1: C3-C4-C5-C6 -177°; C5-C6-S7-C8 -162° | 0.00
2: C3-C4-C5-C6 -180°; C5-C6-S7-C8 -180° | 0.04
3: C3-C4-C5-C6 -14°; C5-C6-S7-C8 -170° | 2.14
4: C3-C4-C5-C6 -34°; C5-C6-S7-C8 -32° | 5.15